Relaxed molecules, calculated positions (Å). Atoms in the order of the SMILES, hydrogens last

## C/C(=C\C#N)B(O)O

atom x y z
C1 1.261 0.123 0.963
C2 0.102 -0.168 0.060
C3 -0.241 -1.418 -0.302
C4 0.465 -2.580 0.141
N5 1.029 -3.529 0.497
B6 -0.759 1.022 -0.492
O7 -0.391 2.277 -0.109
O8 -1.811 0.734 -1.310
H9 1.973 0.778 0.462
H10 0.922 0.659 1.849
H11 1.775 -0.784 1.275
H12 -1.085 -1.593 -0.954
H13 -0.929 2.991 -0.454
H14 -2.311 1.487 -1.626

Double bond: C2=C3
Triple bond: C4#N5

C2=C3 Z: C1 and C4 on the same side

## N#Cc1ccc(/C=C\C=N)cc1

atom x y z
N1 -4.841 0.229 -1.413
C2 -3.758 0.315 -1.014
C3 -2.416 0.420 -0.520
C4 -2.081 -0.144 0.712
C5 -0.780 -0.037 1.185
C6 0.198 0.624 0.441
C7 1.583 0.746 0.959
C8 2.559 -0.145 0.733
C9 2.386 -1.359 -0.058
N10 3.373 -2.155 -0.221
C11 -0.151 1.188 -0.789
C12 -1.447 1.087 -1.272
H13 -2.835 -0.658 1.288
H14 -0.518 -0.475 2.138
H15 1.801 1.622 1.559
H16 3.547 0.010 1.145
H17 1.398 -1.537 -0.487
H18 3.095 -2.950 -0.792
H19 0.601 1.702 -1.370
H20 -1.713 1.518 -2.225

Double bonds: C7=C8, C9=N10
Triple bond: N1#C2
Aromatic bonds: C3:C4, C3:C12, C4:C5, C5:C6, C6:C11, C11:C12

C7=C8 Z: C6 and C9 on the same side